**Conformers (calculated, isolated molecules, atoms numbered as in the SMILES, hydrogens last, ±0.004 eV)**

N[C@@H]1CC[C@H](S(N)(=O)=O)[C@H]1C(=O)O

{"conformer": "1", "shape": "H14-N1-C2-C3 45°; C4-C5-S6-N7 149°; C5-S6-N7-H22 64°; C5-C10-C11-O12 -24°; C10-C11-O13-H25 -2°; hydrogen bond N7-H···O12 2.06 Å; hydrogen bond O13-H···N1 1.81 Å", "delta_e_ev": 0.000}
{"conformer": "2", "shape": "H14-N1-C2-C3 46°; C4-C5-S6-N7 70°; C5-S6-N7-H22 -128°; C5-C10-C11-O12 -7°; C10-C11-O13-H25 -7°; hydrogen bond O13-H···N1 1.95 Å", "delta_e_ev": 0.002}
{"conformer": "3", "shape": "H14-N1-C2-C3 -175°; C4-C5-S6-N7 -55°; C5-S6-N7-H22 -115°; C5-C10-C11-O12 125°; C10-C11-O13-H25 -1°; hydrogen bond O13-H···O8 1.80 Å", "delta_e_ev": 0.020}
{"conformer": "4", "shape": "H14-N1-C2-C3 57°; C4-C5-S6-N7 -176°; C5-S6-N7-H22 131°; C5-C10-C11-O12 13°; C10-C11-O13-H25 -177°", "delta_e_ev": 0.029}
{"conformer": "5", "shape": "H14-N1-C2-C3 -177°; C4-C5-S6-N7 68°; C5-S6-N7-H22 -122°; C5-C10-C11-O12 122°; C10-C11-O13-H25 -1°; hydrogen bond O13-H···O8 1.83 Å", "delta_e_ev": 0.031}

N[C@@H]1CC[C@@](S)(S(=O)(=O)CNO)[C@@]2(F)CCC[C@@]12/C=N\O

{"conformer": "1", "shape": "H22-N1-C2-C3 61°; C4-C5-S6-H29 53°; C4-C5-S7-O8 67°; C5-S7-C10-N11 -152°; S7-C10-N11-O12 -65°; N1 on C2 equatorial; S6 on C5 axial; S7 on C5 equatorial; F14 on C13 equatorial; C15 on C13 axial; C17 on C18 equatorial; C19 on C18 axial", "delta_e_ev": 0.000}
{"conformer": "2", "shape": "H22-N1-C2-C3 -61°; C4-C5-S6-H29 -173°; C4-C5-S7-O8 45°; C5-S7-C10-N11 156°; S7-C10-N11-O12 -74°; N1 on C2 equatorial; S6 on C5 axial; S7 on C5 equatorial; F14 on C13 equatorial; C15 on C13 axial; C17 on C18 equatorial; C19 on C18 axial; hydrogen bond O12-H···O8 1.94 Å", "delta_e_ev": 0.062}
{"conformer": "3", "shape": "H22-N1-C2-C3 61°; C4-C5-S6-H29 -156°; C4-C5-S7-O8 -61°; C5-S7-C10-N11 -69°; S7-C10-N11-O12 -61°; N1 on C2 equatorial; S6 on C5 axial; S7 on C5 equatorial; F14 on C13 equatorial; C15 on C13 axial; C17 on C18 equatorial; C19 on C18 axial", "delta_e_ev": 0.086}
{"conformer": "4", "shape": "H22-N1-C2-C3 -61°; C4-C5-S6-H29 173°; C4-C5-S7-O8 58°; C5-S7-C10-N11 70°; S7-C10-N11-O12 82°; N1 on C2 equatorial; S6 on C5 axial; S7 on C5 equatorial; F14 on C13 equatorial; C15 on C13 axial; C17 on C18 equatorial; C19 on C18 axial; hydrogen bond O12-H···O9 2.22 Å", "delta_e_ev": 0.094}
{"conformer": "5", "shape": "H22-N1-C2-C3 -53°; C4-C5-S6-H29 -40°; C4-C5-S7-O8 -175°; C5-S7-C10-N11 157°; S7-C10-N11-O12 -73°; hydrogen bond N1-H···O21 2.25 Å; hydrogen bond O12-H···O9 1.95 Å", "delta_e_ev": 0.189}

N[C@@H]1CC[C@@](S)(S(=O)(=O)CNO)[C@]2(F)CCC[C@]12/C=N/O

{"conformer": "1", "shape": "H22-N1-C2-C3 63°; C4-C5-S6-H29 175°; C4-C5-S7-O8 41°; C5-S7-C10-N11 95°; S7-C10-N11-O12 -83°; N1 on C2 equatorial; S6 on C5 axial; S7 on C5 equatorial; F14 on C13 axial; C15 on C13 equatorial; C17 on C18 axial; C19 on C18 equatorial; hydrogen bond N11-H···O8 2.30 Å", "delta_e_ev": 0.000}
{"conformer": "2", "shape": "H22-N1-C2-C3 64°; C4-C5-S6-H29 158°; C4-C5-S7-O8 168°; C5-S7-C10-N11 -93°; S7-C10-N11-O12 -81°; N1 on C2 equatorial; S6 on C5 axial; S7 on C5 equatorial; F14 on C13 axial; C15 on C13 equatorial; C17 on C18 axial; C19 on C18 equatorial; hydrogen bond O12-H···O8 2.23 Å", "delta_e_ev": 0.044}
{"conformer": "3", "shape": "H22-N1-C2-C3 178°; C4-C5-S6-H29 66°; C4-C5-S7-O8 -85°; C5-S7-C10-N11 97°; S7-C10-N11-O12 -78°; N1 on C2 equatorial; S6 on C5 axial; S7 on C5 equatorial; F14 on C13 axial; C15 on C13 equatorial; C17 on C18 axial; C19 on C18 equatorial", "delta_e_ev": 0.075}
{"conformer": "4", "shape": "H22-N1-C2-C3 -60°; C4-C5-S6-H29 56°; C4-C5-S7-O8 60°; C5-S7-C10-N11 -79°; S7-C10-N11-O12 -81°; N1 on C2 equatorial; S6 on C5 axial; S7 on C5 equatorial; F14 on C13 axial; C15 on C13 equatorial; C17 on C18 axial; C19 on C18 equatorial; hydrogen bond O12-H···O8 2.27 Å", "delta_e_ev": 0.088}
{"conformer": "5", "shape": "H22-N1-C2-C3 -76°; C4-C5-S6-H29 59°; C4-C5-S7-O8 50°; C5-S7-C10-N11 173°; S7-C10-N11-O12 -74°; N1 on C2 equatorial; S6 on C5 axial; S7 on C5 equatorial; F14 on C13 axial; C15 on C13 equatorial; C17 on C18 axial; C19 on C18 equatorial; hydrogen bond O12-H···O9 2.01 Å", "delta_e_ev": 0.203}

N[C@@H]1CC[C@@H](SB(O)O)C1

{"conformer": "1", "shape": "H11-N1-C2-C3 178°; C4-C5-S6-B7 -79°; C5-S6-B7-O8 178°; S6-B7-O8-H19 0°; S6-B7-O9-H20 -179°", "delta_e_ev": 0.000}
{"conformer": "2", "shape": "H11-N1-C2-C3 -175°; C4-C5-S6-B7 -165°; C5-S6-B7-O8 -177°; S6-B7-O8-H19 1°; S6-B7-O9-H20 1°", "delta_e_ev": 0.032}
{"conformer": "3", "shape": "H11-N1-C2-C3 64°; C4-C5-S6-B7 -170°; C5-S6-B7-O8 -2°; S6-B7-O8-H19 -2°; S6-B7-O9-H20 -1°", "delta_e_ev": 0.108}
{"conformer": "4", "shape": "H11-N1-C2-C3 62°; C4-C5-S6-B7 -75°; C5-S6-B7-O8 179°; S6-B7-O8-H19 0°; S6-B7-O9-H20 2°", "delta_e_ev": 0.118}

N[C@@H]1CC[C@H](SB(O)O)C1

{"conformer": "1", "shape": "H11-N1-C2-C3 -57°; C4-C5-S6-B7 -60°; C5-S6-B7-O8 176°; S6-B7-O8-H19 -2°; S6-B7-O9-H20 -4°; hydrogen bond O9-H···N1 1.82 Å", "delta_e_ev": 0.000}
{"conformer": "2", "shape": "H11-N1-C2-C3 -63°; C4-C5-S6-B7 164°; C5-S6-B7-O8 179°; S6-B7-O8-H19 0°; S6-B7-O9-H20 -179°", "delta_e_ev": 0.192}
{"conformer": "3", "shape": "H11-N1-C2-C3 57°; C4-C5-S6-B7 165°; C5-S6-B7-O8 178°; S6-B7-O8-H19 -1°; S6-B7-O9-H20 -179°", "delta_e_ev": 0.205}
{"conformer": "4", "shape": "H11-N1-C2-C3 -71°; C4-C5-S6-B7 -62°; C5-S6-B7-O8 -1°; S6-B7-O8-H19 180°; S6-B7-O9-H20 0°", "delta_e_ev": 0.249}
{"conformer": "5", "shape": "H11-N1-C2-C3 -64°; C4-C5-S6-B7 75°; C5-S6-B7-O8 -178°; S6-B7-O8-H19 1°; S6-B7-O9-H20 -1°", "delta_e_ev": 0.319}

N[C@@H]1CC[C@@H]1CO

{"conformer": "1", "shape": "H8-N1-C2-C3 -63°; C4-C5-C6-O7 -51°; C5-C6-O7-H18 -63°; hydrogen bond O7-H···N1 2.07 Å", "delta_e_ev": 0.000}
{"conformer": "2", "shape": "H8-N1-C2-C3 -23°; C4-C5-C6-O7 -167°; C5-C6-O7-H18 62°; hydrogen bond O7-H···N1 2.06 Å", "delta_e_ev": 0.008}
{"conformer": "3", "shape": "H8-N1-C2-C3 42°; C4-C5-C6-O7 -49°; C5-C6-O7-H18 69°", "delta_e_ev": 0.083}
{"conformer": "4", "shape": "H8-N1-C2-C3 -179°; C4-C5-C6-O7 -48°; C5-C6-O7-H18 172°", "delta_e_ev": 0.092}
{"conformer": "5", "shape": "H8-N1-C2-C3 -70°; C4-C5-C6-O7 -168°; C5-C6-O7-H18 -178°", "delta_e_ev": 0.102}